Computed torsional profiles (isolated molecules, the rest relaxed at each angle, atoms numbered as in the SMILES, hydrogens last, from a machine-learned potential, ±0.4 kJ/mol)

Cc1cccc(C(F)F)c1

C5-C6-C7-F8 angle (degrees): torsional energy (kJ/mol)
0: 1
60: 0
120: 0
180: 1
240: 0
300: 0

CS(=O)(=O)[C@@H]1C=COC1

C1-S2-C5-C6 angle (degrees): torsional energy (kJ/mol)
0: 14
60: 0
120: 25
180: 9
240: 18
300: 7